# Conformers, calculated (gas phase, atoms numbered as in the SMILES, hydrogens last, ±0.1 kcal/mol)

## COC(=O)CCCc1ccc(C(F)(F)F)cc1

| conformer | shape | ΔE (kcal/mol) |
| --- | --- | --- |
| 1 | C1-O2-C3-O4 1°; O2-C3-C5-C6 148°; C3-C5-C6-C7 -81°; C5-C6-C7-C8 58°; C6-C7-C8-C9 77° | 0.00 |
| 2 | C1-O2-C3-O4 1°; O2-C3-C5-C6 -172°; C3-C5-C6-C7 66°; C5-C6-C7-C8 57°; C6-C7-C8-C9 -106° | 0.06 |
| 3 | C1-O2-C3-O4 -1°; O2-C3-C5-C6 169°; C3-C5-C6-C7 -64°; C5-C6-C7-C8 -56°; C6-C7-C8-C9 103° | 0.08 |
| 4 | C1-O2-C3-O4 0°; O2-C3-C5-C6 77°; C3-C5-C6-C7 62°; C5-C6-C7-C8 65°; C6-C7-C8-C9 83° | 0.23 |
| 5 | C1-O2-C3-O4 1°; O2-C3-C5-C6 -168°; C3-C5-C6-C7 69°; C5-C6-C7-C8 -178°; C6-C7-C8-C9 85° | 0.23 |

## COC(=O)CCCc1ccc(C)cc1

| conformer | shape | ΔE (kcal/mol) |
| --- | --- | --- |
| 1 | C1-O2-C3-O4 1°; O2-C3-C5-C6 -168°; C3-C5-C6-C7 66°; C5-C6-C7-C8 57°; C6-C7-C8-C9 72° | 0.00 |
| 2 | C1-O2-C3-O4 -2°; O2-C3-C5-C6 163°; C3-C5-C6-C7 -66°; C5-C6-C7-C8 -60°; C6-C7-C8-C9 99° | 0.02 |
| 3 | C1-O2-C3-O4 3°; O2-C3-C5-C6 144°; C3-C5-C6-C7 -80°; C5-C6-C7-C8 61°; C6-C7-C8-C9 77° | 0.31 |
| 4 | C1-O2-C3-O4 0°; O2-C3-C5-C6 -76°; C3-C5-C6-C7 -64°; C5-C6-C7-C8 -65°; C6-C7-C8-C9 97° | 0.38 |
| 5 | C1-O2-C3-O4 1°; O2-C3-C5-C6 -168°; C3-C5-C6-C7 69°; C5-C6-C7-C8 -179°; C6-C7-C8-C9 -92° | 0.42 |

## COC(=O)CCCc1ccncc1

| conformer | shape | ΔE (kcal/mol) |
| --- | --- | --- |
| 1 | C1-O2-C3-O4 -1°; O2-C3-C5-C6 164°; C3-C5-C6-C7 -64°; C5-C6-C7-C8 -59°; C6-C7-C8-C9 100° | 0.00 |
| 2 | C1-O2-C3-O4 -1°; O2-C3-C5-C6 170°; C3-C5-C6-C7 -66°; C5-C6-C7-C8 -58°; C6-C7-C8-C9 107° | 0.01 |
| 3 | C1-O2-C3-O4 1°; O2-C3-C5-C6 -171°; C3-C5-C6-C7 70°; C5-C6-C7-C8 -179°; C6-C7-C8-C9 85° | 0.22 |
| 4 | C1-O2-C3-O4 -3°; O2-C3-C5-C6 -146°; C3-C5-C6-C7 81°; C5-C6-C7-C8 -59°; C6-C7-C8-C9 100° | 0.28 |
| 5 | C1-O2-C3-O4 0°; O2-C3-C5-C6 79°; C3-C5-C6-C7 63°; C5-C6-C7-C8 64°; C6-C7-C8-C9 82° | 0.28 |